Conformers (calculated, isolated molecules, atoms numbered as in the SMILES, hydrogens last, from a machine-learned potential, ±0.004 eV)

OCCc1cc(CCc2ccnc(Sc3cccnc3)n2)ncn1:

{"conformer": "1", "shape": "H25-O1-C2-C3 -75°; O1-C2-C3-C4 66°; C2-C3-C4-C5 -131°; C5-C6-C7-C8 -14°; C6-C7-C8-C9 82°; hydrogen bond O1-H···N19 1.97 Å", "delta_e_ev": 0.000}
{"conformer": "2", "shape": "H25-O1-C2-C3 68°; O1-C2-C3-C4 -63°; C2-C3-C4-C5 -175°; C5-C6-C7-C8 22°; C6-C7-C8-C9 -84°; hydrogen bond O1-H···N24 2.08 Å", "delta_e_ev": 0.114}
{"conformer": "3", "shape": "H25-O1-C2-C3 -67°; O1-C2-C3-C4 -170°; C2-C3-C4-C5 76°; C5-C6-C7-C8 113°; C6-C7-C8-C9 -66°", "delta_e_ev": 0.136}
{"conformer": "4", "shape": "H25-O1-C2-C3 166°; O1-C2-C3-C4 -69°; C2-C3-C4-C5 94°; C5-C6-C7-C8 105°; C6-C7-C8-C9 -62°", "delta_e_ev": 0.160}
{"conformer": "5", "shape": "H25-O1-C2-C3 53°; O1-C2-C3-C4 -71°; C2-C3-C4-C5 -140°; C5-C6-C7-C8 -113°; C6-C7-C8-C9 175°; hydrogen bond O1-H···N24 2.04 Å", "delta_e_ev": 0.174}

O=C(O)[C@@H]1O[C@@H]1B(O)O:

{"conformer": "1", "shape": "O1-C2-O3-H10 -2°; O1-C2-C4-O5 -171°; O5-C6-B7-O8 164°; C6-B7-O8-H13 -179°; C6-B7-O9-H14 -5°", "delta_e_ev": 0.000}
{"conformer": "2", "shape": "O1-C2-O3-H10 -3°; O1-C2-C4-O5 -173°; O5-C6-B7-O8 170°; C6-B7-O8-H13 1°; C6-B7-O9-H14 -5°", "delta_e_ev": 0.118}
{"conformer": "3", "shape": "O1-C2-O3-H10 -179°; O1-C2-C4-O5 -171°; O5-C6-B7-O8 -3°; C6-B7-O8-H13 -177°; C6-B7-O9-H14 179°; hydrogen bond O3-H···O5 2.11 Å", "delta_e_ev": 0.189}

C[C@@H](CCCO)/C(Cc1nn[nH]n1)=N\O:

{"conformer": "1", "shape": "C1-C2-C3-C4 -165°; C2-C3-C4-C5 78°; C3-C4-C5-O6 -172°; C4-C5-O6-H26 -57°; C1-C2-C7-C8 111°", "delta_e_ev": 0.000}
{"conformer": "2", "shape": "C1-C2-C3-C4 180°; C2-C3-C4-C5 72°; C3-C4-C5-O6 178°; C4-C5-O6-H26 67°; C1-C2-C7-C8 104°", "delta_e_ev": 0.002}
{"conformer": "3", "shape": "C1-C2-C3-C4 176°; C2-C3-C4-C5 72°; C3-C4-C5-O6 -70°; C4-C5-O6-H26 176°; C1-C2-C7-C8 113°", "delta_e_ev": 0.059}
{"conformer": "4", "shape": "C1-C2-C3-C4 -172°; C2-C3-C4-C5 -179°; C3-C4-C5-O6 -61°; C4-C5-O6-H26 -179°; C1-C2-C7-C8 -47°", "delta_e_ev": 0.081}
{"conformer": "5", "shape": "C1-C2-C3-C4 -70°; C2-C3-C4-C5 -172°; C3-C4-C5-O6 64°; C4-C5-O6-H26 -179°; C1-C2-C7-C8 125°", "delta_e_ev": 0.087}